## Conformers (calculated, gas phase, atoms numbered as in the SMILES, hydrogens last, from a machine-learned potential, ±0.1 kcal/mol)

### O=C(Nc1cccc2sccc12)N[C@@H]1CCCC[C@@H]1O[C@@H]1C[C@@H]1Br

| conformer | shape | relative energy (kcal/mol) |
| --- | --- | --- |
| 1 | O1-C2-N3-C4 -7°; C2-N3-C4-C5 15°; O1-C2-N13-C14 15°; C2-N13-C14-C15 -77°; C18-C19-O20-C21 176°; N13 on C14 axial; O20 on C19 equatorial | 0.00 |
| 2 | O1-C2-N3-C4 6°; C2-N3-C4-C5 14°; O1-C2-N13-C14 18°; C2-N13-C14-C15 -78°; C18-C19-O20-C21 -177°; N13 on C14 axial; O20 on C19 equatorial | 0.05 |
| 3 | O1-C2-N3-C4 -5°; C2-N3-C4-C5 -9°; O1-C2-N13-C14 8°; C2-N13-C14-C15 -77°; C18-C19-O20-C21 165°; N13 on C14 axial; O20 on C19 equatorial | 0.54 |
| 4 | O1-C2-N3-C4 0°; C2-N3-C4-C5 3°; O1-C2-N13-C14 -161°; C2-N13-C14-C15 -89°; C18-C19-O20-C21 81°; N13 on C14 axial; O20 on C19 equatorial | 2.74 |

### O=C(Nc1cccc2sccc12)N[C@@H]1CCCC[C@@H]1O[C@H]1C[C@@H]1Br

| conformer | shape | relative energy (kcal/mol) |
| --- | --- | --- |
| 1 | O1-C2-N3-C4 -147°; C2-N3-C4-C5 -106°; O1-C2-N13-C14 23°; C2-N13-C14-C15 -143°; C18-C19-O20-C21 82°; N13 on C14 equatorial; O20 on C19 axial | 0.00 |
| 2 | O1-C2-N3-C4 -1°; C2-N3-C4-C5 -19°; O1-C2-N13-C14 11°; C2-N13-C14-C15 -160°; C18-C19-O20-C21 75°; N13 on C14 equatorial; O20 on C19 axial | 2.81 |
| 3 | O1-C2-N3-C4 -1°; C2-N3-C4-C5 6°; O1-C2-N13-C14 16°; C2-N13-C14-C15 -166°; C18-C19-O20-C21 82°; N13 on C14 equatorial; O20 on C19 axial | 2.93 |
| 4 | O1-C2-N3-C4 0°; C2-N3-C4-C5 -10°; O1-C2-N13-C14 10°; C2-N13-C14-C15 -79°; C18-C19-O20-C21 167°; N13 on C14 axial; O20 on C19 equatorial | 3.68 |
| 5 | O1-C2-N3-C4 28°; C2-N3-C4-C5 -13°; O1-C2-N13-C14 -138°; C2-N13-C14-C15 -175°; C18-C19-O20-C21 153°; N13 on C14 axial; O20 on C19 equatorial | 5.20 |

### O=C(Nc1cccc2sccc12)N[C@@H]1CCCC[C@@H]1O[C@H]1C[C@H]1Br

| conformer | shape | relative energy (kcal/mol) |
| --- | --- | --- |
| 1 | O1-C2-N3-C4 -173°; C2-N3-C4-C5 114°; O1-C2-N13-C14 10°; C2-N13-C14-C15 -77°; C18-C19-O20-C21 55°; N13 on C14 axial; O20 on C19 equatorial | 0.00 |
| 2 | O1-C2-N3-C4 -168°; C2-N3-C4-C5 -64°; O1-C2-N13-C14 12°; C2-N13-C14-C15 -79°; C18-C19-O20-C21 163°; N13 on C14 axial; O20 on C19 equatorial | 0.71 |
| 3 | O1-C2-N3-C4 0°; C2-N3-C4-C5 2°; O1-C2-N13-C14 13°; C2-N13-C14-C15 -162°; C18-C19-O20-C21 93°; N13 on C14 equatorial; O20 on C19 axial | 2.90 |
| 4 | O1-C2-N3-C4 -1°; C2-N3-C4-C5 10°; O1-C2-N13-C14 -11°; C2-N13-C14-C15 -76°; C18-C19-O20-C21 88°; N13 on C14 equatorial; O20 on C19 axial | 3.23 |
| 5 | O1-C2-N3-C4 4°; C2-N3-C4-C5 -18°; O1-C2-N13-C14 11°; C2-N13-C14-C15 -166°; C18-C19-O20-C21 131°; N13 on C14 equatorial; O20 on C19 axial | 3.34 |